Reaction enthalpies from bond strengths (calculated, gas phase, 298.15 K, bond dissociation enthalpies in kcal/mol, machine-learned potential, ±0.5 kcal/mol):

COCNC(=O)NCO + C → CNCO + COCNC=O
Broken: N-C in COCNC(=O)NCO 96.7, C-H in C 104.7
Formed: N-C in CNCO 82.3, C-H in COCNC=O 92.4
ΔH = 201.4 - 174.7 = 26.7 kcal/mol

COCNC(N)=O + CCl → C + COC(Cl)NC(N)=O
Broken: H-C in COCNC(N)=O 97.0, C-Cl in CCl 83.6
Formed: H-C in C 104.7, C-Cl in COC(Cl)NC(N)=O 83.3
ΔH = 180.6 - 188.0 = -7.4 kcal/mol